Enthalpies of isomers, calculated (gas phase, 298.15 K)

C5H8N2O (±1.5 kJ/mol):

isomer	relative enthalpy (kJ/mol)
CN(/C=C\C#N)CO	15.4
N#CC/C=C/[C@@H](N)O	0.0
COC/C=C/C=[N+]=[N-]	189.9

C12H13F3O2S (±1.2 kJ/mol):

isomer	relative enthalpy (kJ/mol)
C[S@@](=O)C[C@@H](CC=O)c1ccc(C(F)(F)F)cc1	3.4
C[S@@](=O)C[C@H](CC=O)c1ccc(C(F)(F)F)cc1	0.0

C11H21NO3S (±1.1 kJ/mol):

isomer	relative enthalpy (kJ/mol)
C[C@@H]1CC[C@@H]2COCC[C@@H]2N[C@@H]1S(C)(=O)=O	18.2
C[C@@H]1CC[C@@H]2COCC[C@@H]2N[C@H]1S(C)(=O)=O	12.3
C[C@@H]1CC[C@@H]2COCC[C@H]2N[C@@H]1S(C)(=O)=O	5.9
C[C@@H]1CC[C@@H]2COCC[C@H]2N[C@H]1S(C)(=O)=O	0.0

C10H12N2O3 (±3 kJ/mol):

isomer	relative enthalpy (kJ/mol)
NC[C@@H](O)/C=C/c1ccc([N+](=O)[O-])cc1	266.9
CC(=O)ONC(=O)Nc1ccc(C)cc1	0.0